**Computed tautomers (gas phase, 298.15 K, from a machine-learned potential, ±0.3 kcal/mol)**

tautomer A,tautomer B,ΔH (A to B) (kcal/mol),ΔG (A to B) (kcal/mol),B at equilibrium (%)
CC(CC(=O)O)OO,CC(C=C(O)O)OO,22.5,22.3,<1
CC(OO)C(N)=O,CC(OO)C(=N)O,12.8,13.0,<1
CC(OO)C(N)=O,CC(OO)=C(N)O,24.7,24.4,<1
COC(=O)CCOO,COC(O)=CCOO,25.1,24.0,<1